Computed vibrations (isolated molecules, harmonic)

FC(F)COCCl, C3H5ClF2O

Harmonic vibrations (cm^-1): 37, 76, 136, 191, 316, 418, 439, 539, 584, 707, 932, 989, 1044, 1127, 1141, 1168, 1204, 1269, 1294, 1358, 1363, 1410, 1474, 1504, 1514, 3033, 3071, 3096, 3118, 3184
Zero-point energy: 225.7 kJ/mol
Entropy at 298.15 K (vibrations below 60 cm^-1 counted as 60): 367.9 J/(mol K)
Rotational constants (GHz): 5.572, 0.868, 0.776

FCCOC[SiH3], C3H9FOSi

Harmonic vibrations (cm^-1): 61, 75, 118, 159, 177, 307, 331, 504, 527, 616, 774, 877, 888, 913, 939, 960, 968, 1070, 1109, 1148, 1176, 1244, 1267, 1307, 1321, 1408, 1450, 1484, 1504, 1508, 2250, 2267, 2274, 2970, 2984, 3010, 3032, 3065, 3123
Zero-point energy: 306.0 kJ/mol
Entropy at 298.15 K (vibrations below 60 cm^-1 counted as 60): 377.8 J/(mol K)
Rotational constants (GHz): 7.857, 1.025, 0.962